Conformers of NS(=O)(=O)[C@@H]1CC[C@@H]2CCC[C@H]3CCCC[C@@]321 (calculated, isolated molecules, atoms numbered as in the SMILES, hydrogens last, from a machine-learned potential, ±0.1 kcal/mol):

conformer  shape                                 energy above the lowest (kcal/mol)
1          H18-N1-S2-O3 -131°; N1-S2-C5-C6 -63°  0.00
2          H18-N1-S2-O3 -136°; N1-S2-C5-C6 -52°  1.87
3          H18-N1-S2-O3 5°; N1-S2-C5-C6 54°      2.00
4          H18-N1-S2-O3 136°; N1-S2-C5-C6 -178°  2.91
5          H18-N1-S2-O3 3°; N1-S2-C5-C6 -164°    3.99